Geometry and vibrations, computed (isolated molecules, Å, at the energy minimum)

**CC(=O)N[C@@H]1C[C@@H]2[C@H](C(F)(F)F)CCCSC[C@@]2(C)N1, C13H21F3N2OS**

Harmonic vibrations (cm^-1): 26, 42, 50, 57, 66, 83, 109, 128, 158, 166, 184, 197, 220, 233, 269, 270, 282, 290, 323, 341, 367, 373, 424, 436, 456, 458, 507, 512, 536, 563, 596, 615, 620, 649, 669, 684, 714, 749, 780, 793, 812, 839, 847, 860, 912, 925, 955, 974, 991, 1004, 1010, 1039, 1045, 1060, 1079, 1093, 1105, 1113, 1132, 1140, 1158, 1162, 1179, 1213, 1226, 1243, 1251, 1258, 1266, 1274, 1289, 1299, 1319, 1331, 1345, 1352, 1360, 1379, 1390, 1395, 1406, 1413, 1416, 1458, 1460, 1478, 1480, 1481, 1487, 1494, 1502, 1509, 1510, 1517, 1530, 1733, 3024, 3029, 3040, 3047, 3052, 3053, 3057, 3058, 3062, 3087, 3093, 3096, 3120, 3124, 3134, 3138, 3144, 3147, 3165, 3510, 3648
Zero-point energy: 899.1 kJ/mol
Entropy at 298.15 K (vibrations below 60 cm^-1 counted as 60): 608.7 J/(mol K)
Rotational constants (GHz): 0.448, 0.221, 0.173

41
CC(=O)N[C@@H]1C[C@@H]2[C@H](C(F)(F)F)CCCSC[C@@]2(C)N1 C13H21F3N2OS
C 1.20 -1.10 -1.05
F 0.37 1.25 -2.92
H -2.50 -5.25 0.39
H -1.62 -1.14 -0.42
N -0.69 -2.84 1.20
C -1.82 -4.99 1.20
H -2.30 -0.19 0.89
C 0.97 -0.17 0.15
S 2.09 2.05 1.49
H 0.37 -1.79 -1.18
N 0.82 -1.03 1.35
C -0.59 -1.41 1.47
H -0.95 -1.22 2.48
C -0.39 0.58 0.15
C 1.14 3.31 -0.90
H 3.00 3.74 0.08
H 1.24 4.25 -1.44
H -2.19 -5.46 2.11
H 2.57 1.07 -0.63
F -1.32 -0.04 -2.56
C -1.86 -3.49 1.40
H 1.59 4.28 0.98
H 0.17 -3.33 1.11
H -0.93 3.68 -1.35
O -2.89 -2.90 1.70
H -0.33 1.18 1.06
H 1.59 2.56 -1.55
C -0.88 1.60 -0.89
H 2.10 -1.69 -0.85
C -0.85 1.20 -2.35
H -1.96 1.67 -0.70
H -0.63 3.32 0.33
H 1.07 -0.48 2.16
H 3.02 0.02 0.70
C 2.23 0.68 0.33
C -1.37 -0.55 0.46
F -1.63 2.03 -3.07
H 1.34 -0.55 -1.97
C -0.35 3.03 -0.69
H -0.83 -5.36 0.97
C 1.98 3.47 0.36

**CC(=O)N[C@@H]1C[C@H]2[C@@H](C(F)(F)F)CCCSC[C@@]2(C)N1, C13H21F3N2OS**

Harmonic vibrations (cm^-1): 23, 31, 43, 63, 68, 80, 86, 122, 154, 186, 188, 201, 225, 234, 250, 270, 280, 288, 311, 324, 351, 385, 423, 430, 451, 462, 481, 535, 544, 558, 576, 610, 633, 651, 663, 684, 698, 762, 800, 825, 832, 854, 870, 888, 924, 931, 942, 962, 980, 1000, 1013, 1034, 1041, 1061, 1077, 1098, 1113, 1130, 1136, 1154, 1174, 1182, 1184, 1200, 1210, 1224, 1243, 1269, 1284, 1285, 1294, 1303, 1316, 1331, 1337, 1357, 1366, 1372, 1384, 1401, 1402, 1412, 1423, 1430, 1440, 1460, 1464, 1480, 1493, 1495, 1499, 1503, 1506, 1516, 1539, 1744, 3026, 3033, 3033, 3042, 3045, 3056, 3059, 3062, 3073, 3076, 3084, 3096, 3104, 3107, 3114, 3125, 3130, 3144, 3150, 3509, 3631
Zero-point energy: 898.4 kJ/mol
Entropy at 298.15 K (vibrations below 60 cm^-1 counted as 60): 611.2 J/(mol K)
Rotational constants (GHz): 0.429, 0.205, 0.167

41
CC(=O)N[C@@H]1C[C@H]2[C@@H](C(F)(F)F)CCCSC[C@@]2(C)N1 C13H21F3N2OS
C 0.77 -0.06 0.84
H -1.61 5.41 -2.31
H 0.13 3.59 -0.11
F 0.03 -0.02 3.63
C -1.18 -1.67 1.49
C -0.29 1.59 -0.60
H 0.86 1.05 -2.20
H -1.64 -1.06 0.71
H 2.76 -0.88 -1.90
C 0.16 -1.28 -1.42
H -2.41 -3.43 1.46
F 1.95 -0.95 3.31
H -1.15 0.94 1.29
N 0.93 1.04 -1.19
C -0.61 5.04 -2.09
H 3.21 -0.02 -0.42
C 1.09 -0.32 -0.66
C 2.53 -0.77 -0.84
C -1.27 -3.47 -0.32
H 0.39 -1.15 -2.48
C -0.18 1.16 0.86
S 0.32 -3.07 -1.10
C -1.40 -3.14 1.16
H -0.23 5.52 -1.19
H -1.19 1.18 -1.06
H 1.72 0.25 1.27
H 2.71 -1.73 -0.36
H -2.05 -2.97 -0.90
H -0.72 -3.76 1.74
C -0.68 3.54 -1.98
H -0.89 -1.02 -1.30
F 0.24 -2.16 3.83
H -1.39 -4.54 -0.48
H -1.71 -1.42 2.41
H 0.27 1.96 1.46
C 0.63 -1.10 3.10
H 0.92 -2.14 1.33
N -0.37 3.02 -0.76
C 0.31 -1.29 1.64
H 0.03 5.29 -2.93
O -1.01 2.83 -2.92

**CC(=O)N[C@@H]1C[C@H]2[C@@H](C(F)(F)F)CCCSC[C@]2(C)N1, C13H21F3N2OS**

Harmonic vibrations (cm^-1): 30, 43, 53, 58, 70, 76, 134, 142, 160, 171, 185, 201, 215, 257, 259, 271, 286, 302, 306, 346, 366, 387, 412, 436, 453, 470, 479, 493, 531, 564, 590, 598, 632, 641, 661, 667, 684, 726, 780, 794, 822, 843, 869, 882, 914, 945, 955, 983, 992, 997, 1008, 1011, 1043, 1060, 1076, 1090, 1099, 1108, 1123, 1139, 1153, 1173, 1190, 1218, 1220, 1240, 1244, 1253, 1269, 1279, 1286, 1307, 1318, 1334, 1351, 1357, 1365, 1378, 1385, 1393, 1406, 1408, 1417, 1443, 1458, 1463, 1467, 1478, 1492, 1495, 1500, 1507, 1514, 1519, 1534, 1730, 3026, 3032, 3034, 3035, 3038, 3052, 3055, 3059, 3077, 3080, 3090, 3095, 3100, 3108, 3111, 3134, 3138, 3152, 3155, 3572, 3628
Zero-point energy: 898.4 kJ/mol
Entropy at 298.15 K (vibrations below 60 cm^-1 counted as 60): 605.8 J/(mol K)
Rotational constants (GHz): 0.391, 0.242, 0.199

41
CC(=O)N[C@@H]1C[C@H]2[C@@H](C(F)(F)F)CCCSC[C@]2(C)N1 C13H21F3N2OS
H 1.35 1.31 4.35
H -3.60 1.32 -0.47
H -3.11 2.47 0.76
H -2.45 -1.91 0.73
N 1.40 -0.21 2.30
H 0.12 -2.78 1.23
F 0.71 0.85 -4.08
C -2.75 1.67 0.11
N 0.10 -1.78 1.13
H -0.97 -3.41 -0.65
C 0.28 -0.14 -0.52
H 0.00 0.60 0.24
H -2.09 3.14 -1.25
C 1.44 -1.20 1.23
F 1.53 -0.85 -3.05
O 3.63 0.10 2.33
C -2.03 -1.05 0.20
H 2.19 -1.94 1.48
C 0.10 0.63 -1.83
H -0.80 2.52 -0.25
C 2.33 1.37 3.89
H 3.10 1.20 4.65
C -0.57 -1.37 -0.13
H -1.25 1.88 -2.91
C 1.70 -0.56 -0.13
H 0.84 1.43 -1.78
H -2.04 0.53 -2.14
H 2.11 -1.30 -0.81
H 0.50 -0.02 2.70
C -0.55 -2.53 -1.13
C 2.53 0.36 2.78
H 0.46 -2.76 -1.45
H 2.39 0.28 -0.05
C -1.67 2.22 -0.83
S -2.29 0.37 1.29
H -2.63 -0.90 -0.70
C 0.45 -0.07 -3.13
H -1.15 -2.31 -2.01
H 2.48 2.37 3.49
C -1.27 1.30 -1.99
F -0.55 -0.83 -3.62

**CC(=O)N[C@@H]1C[C@H]2[C@H](CCN2CO)N1, C9H17N3O2**

Harmonic vibrations (cm^-1): 36, 48, 55, 64, 108, 119, 145, 185, 247, 274, 321, 335, 379, 416, 446, 463, 510, 534, 551, 594, 628, 655, 678, 738, 806, 864, 897, 911, 928, 945, 954, 976, 1006, 1026, 1041, 1060, 1067, 1078, 1098, 1119, 1132, 1143, 1168, 1185, 1211, 1220, 1250, 1270, 1276, 1287, 1302, 1317, 1332, 1338, 1364, 1383, 1385, 1400, 1410, 1418, 1443, 1447, 1477, 1486, 1492, 1497, 1507, 1537, 1542, 1746, 2991, 3015, 3019, 3046, 3050, 3055, 3056, 3058, 3099, 3113, 3121, 3126, 3132, 3164, 3534, 3639, 3814
Zero-point energy: 713.6 kJ/mol
Entropy at 298.15 K (vibrations below 60 cm^-1 counted as 60): 494.6 J/(mol K)
Rotational constants (GHz): 1.754, 0.325, 0.303

31
CC(=O)N[C@@H]1C[C@H]2[C@H](CCN2CO)N1 C9H17N3O2
O -1.26 3.51 -2.07
H 1.83 -1.14 0.53
H -0.47 -2.60 4.76
H -1.09 -3.38 3.30
C 0.48 -1.92 2.99
C -0.07 1.28 -0.56
N -0.83 1.22 -1.81
O 1.67 -1.68 3.10
H -0.98 2.18 -3.63
H 0.20 2.32 -0.35
H 0.87 0.46 1.97
H 2.11 0.92 -0.52
N -0.33 -1.18 2.19
C -0.19 -3.01 3.79
C -0.38 -0.01 -2.47
C 1.19 0.37 -0.73
C -0.82 0.67 0.63
C -0.61 2.40 -2.63
H 1.67 0.57 -2.84
C 1.12 -0.10 -2.18
H 1.52 -1.11 -2.30
H 0.45 2.70 -2.70
H -0.89 -0.86 -2.01
H -0.64 0.01 -3.53
H -1.23 -1.56 1.94
H -1.61 0.02 0.25
H -2.15 3.22 -1.86
N 0.97 -0.73 0.21
H 0.51 -3.82 3.94
H -1.27 1.42 1.28
C 0.23 -0.17 1.33

**CC(=O)N[C@@H]1C[C@@H]2C[C@@]23[C@@H](C(N)=O)CC[C@H]3N1, C12H19N3O2**

Harmonic vibrations (cm^-1): 39, 48, 53, 70, 74, 105, 150, 186, 216, 229, 253, 304, 329, 346, 377, 391, 410, 439, 453, 470, 509, 518, 540, 592, 609, 630, 668, 683, 777, 783, 801, 804, 847, 856, 876, 917, 927, 942, 957, 964, 976, 1007, 1021, 1026, 1047, 1056, 1061, 1074, 1092, 1115, 1118, 1136, 1144, 1176, 1190, 1206, 1254, 1269, 1271, 1281, 1302, 1306, 1333, 1340, 1345, 1365, 1382, 1386, 1388, 1406, 1410, 1442, 1476, 1484, 1493, 1496, 1501, 1506, 1511, 1542, 1657, 1733, 1748, 2993, 3036, 3051, 3056, 3063, 3074, 3088, 3098, 3111, 3120, 3125, 3138, 3151, 3153, 3216, 3470, 3506, 3651, 3682
Zero-point energy: 819.4 kJ/mol
Entropy at 298.15 K (vibrations below 60 cm^-1 counted as 60): 530.5 J/(mol K)
Rotational constants (GHz): 1.021, 0.300, 0.287

36
CC(=O)N[C@@H]1C[C@@H]2C[C@@]23[C@@H](C(N)=O)CC[C@H]3N1 C12H19N3O2
C -0.98 -1.14 1.78
H 0.54 -1.36 0.26
N 0.67 -0.69 -2.20
N -1.13 -0.36 -0.58
H 0.59 -0.88 3.25
C 1.62 -2.70 -3.20
H -0.93 -2.22 1.89
H -1.99 1.20 0.64
C -0.23 -0.63 0.54
C -0.35 -0.39 2.96
C -0.43 0.16 -1.74
H -2.97 2.35 1.50
H 2.50 1.48 1.16
H 2.30 0.19 -0.11
H -1.16 0.20 -2.54
H -0.99 -0.35 3.84
H 0.60 2.75 0.32
C 0.09 1.56 -1.44
H 1.63 -3.70 -2.77
H -0.77 2.23 -1.52
O -0.69 -2.44 -2.62
H -2.04 -0.87 1.69
H 2.57 -2.21 -2.99
C 0.67 1.74 -0.05
H -1.59 -1.22 -0.86
N -2.12 1.84 1.41
H 1.59 -0.31 -2.28
O -1.46 2.60 3.44
C 1.83 0.95 0.50
C 0.43 0.67 0.98
H 1.50 -2.80 -4.27
H 0.80 1.87 -2.21
H 0.74 1.51 2.98
C -0.03 1.00 2.39
C 0.43 -1.95 -2.65
C -1.26 1.89 2.47